**Computed dissociation curves of CCN=C=O and O=c1cccc[nH]1 (2-pyridone), O···H (isolated molecules, molecules kept rigid in the shapes that they have in contact, zero with the same shapes far apart, ±0.4 kJ/mol)**

{"distance_angstrom": 1.57, "interaction_energy_kj_per_mol": -19}
{"distance_angstrom": 1.77, "interaction_energy_kj_per_mol": -41}
{"distance_angstrom": 1.97, "interaction_energy_kj_per_mol": -45}
{"distance_angstrom": 2.17, "interaction_energy_kj_per_mol": -43}
{"distance_angstrom": 2.37, "interaction_energy_kj_per_mol": -38}
{"distance_angstrom": 2.67, "interaction_energy_kj_per_mol": -30}
{"distance_angstrom": 2.97, "interaction_energy_kj_per_mol": -23}
{"distance_angstrom": 3.47, "interaction_energy_kj_per_mol": -15}
{"distance_angstrom": 3.97, "interaction_energy_kj_per_mol": -10}
{"distance_angstrom": 4.97, "interaction_energy_kj_per_mol": -5}
{"distance_angstrom": 5.97, "interaction_energy_kj_per_mol": -3}
{"distance_angstrom": 7.97, "interaction_energy_kj_per_mol": -1}